Electron affinities of radicals (computed, gas phase, 298.15 K, ±0.02 eV)

radical                    anion                       electron affinity (eV)
[C]#CC1CCC(=O)C(C2CC2)C1   [C-]#CC1CCC(=O)C(C2CC2)C1   3.306
C#CC1C[CH]C(=O)C(C2CC2)C1  C#CC1C[CH-]C(=O)C(C2CC2)C1  1.857
C#CC1CCC(=O)[C](C2CC2)C1   C#CC1CCC(=O)[C-](C2CC2)C1   1.656
CSC1CO[C](C=O)C1           CSC1CO[C-](C=O)C1           1.346
[O]C(=O)c1ccc(C=O)[nH]1    O=Cc1ccc(C(=O)[O-])[nH]1    4.124
O=CC1=CC=C(C(=O)O)[N]1     O=Cc1ccc(C(=O)O)[n-]1       3.784
N#C[C](Cl)NC(=O)c1ccccc1   N#C[C-](Cl)NC(=O)c1ccccc1   2.328
N#CC(Cl)[N]C(=O)c1ccccc1   N#CC(Cl)[N-]C(=O)c1ccccc1   4.116